## Reaction energies, calculated (isolated molecules, 298.15 K, from a machine-learned potential, ±0.03 eV)

{"reaction": "CC(=O)NCC(C)(C)O + ClCl ⇌ CC(=O)NCC(C)(O)CCl + Cl", "type": "chlorination of a saturated carbon", "reaction_enthalpy_ev": -1.327}
{"reaction": "CC(=O)NCC(C)(C)O + O ⇌ CC(=O)O + CC(C)(O)CN", "type": "hydrolysis of the C(=O)-N bond", "reaction_enthalpy_ev": 0.248}